## Isomers (computed, gas phase, 298.15 K)

### C7H10OS (±0.8 kJ/mol)

| isomer | relative enthalpy (kJ/mol) |
| --- | --- |
| C#CCCO/C=C\SC | 2.7 |
| C#CCCO/C=C/SC | 0.0 |

### C9H17NO2 (±2 kJ/mol)

| isomer | relative enthalpy (kJ/mol) |
| --- | --- |
| C=C[C@H](O/C=C\CCO)N(C)C | 194.2 |
| CC(=O)N/C=C\OCC(C)(C)C | 3.6 |
| CC(C)(C)CC(=O)C(=O)CCN | 0.0 |

### C4H5NO (±0.7 kJ/mol)

| isomer | relative enthalpy (kJ/mol) |
| --- | --- |
| C#C[C@H]1N[C@H]1O | 2.9 |
| C#C[C@H]1N[C@@H]1O | 0.0 |

### C4H10O4S (±0.8 kJ/mol)

| isomer | relative enthalpy (kJ/mol) |
| --- | --- |
| C[C@H](O)[C@H](O)S(C)(=O)=O | 5.8 |
| C[C@H](O)[C@@H](O)S(C)(=O)=O | 0.0 |

### C7H12N4OSi (±2 kJ/mol)

| isomer | relative enthalpy (kJ/mol) |
| --- | --- |
| C[Si](C)(C)/C(=N\O)c1cnncn1 | 91.0 |
| C[Si](C)(C/C=N\O)c1ncncn1 | 0.0 |

### C14H17FN6O2 (±4 kJ/mol)

| isomer | relative enthalpy (kJ/mol) |
| --- | --- |
| CC(C)(C)CCC(=O)N(/C=N\O)c1ncc2c(F)ncnc2n1 | 3.5 |
| C[C@H](C(N)=O)c1nc2cnnc(C[C@H]3C[C@@H]4[C@H](N3)N[C@@H]4F)c2o1 | 0.0 |

### C10H12FNO (±1 kJ/mol)

| isomer | relative enthalpy (kJ/mol) |
| --- | --- |
| C/N=C(/Cc1ccc(F)cc1)OC | 14.8 |
| C/N=C(\Cc1ccc(F)cc1)OC | 0.0 |

### C8H11ClO (±0.8 kJ/mol)

| isomer | relative enthalpy (kJ/mol) |
| --- | --- |
| COC[C@@H]1C=C[C@@H](Cl)C=C1 | 0.2 |
| COC[C@@H]1C=C[C@H](Cl)C=C1 | 0.0 |